## Proton affinities (computed, isolated molecules, 298.15 K, machine-learned potential, ±2 kJ/mol)

### OC(Cc1ccccc1)Cc1ccccc1

ion formed: atom | proton affinity (kJ/mol)
[OH2+]C(Cc1ccccc1)Cc1ccccc1: O | 853.9

### OCCC(O)CCl

OCCC([OH2+])CCl: O | 853.2
OC(CCl)CC[OH2+]: O | 847.3

### OCCC(O)Cc1ccccc1

OCCC([OH2+])Cc1ccccc1: O | 889.3

### OOCC(O)CCc1ccccc1

OOCC([OH2+])CCc1ccccc1: O | 865.8
O[OH+]CC(O)CCc1ccccc1: O | 820.9

### [N-]=[N+]=NC(=O)CC(O)CC(=O)O

[N-]=[N+]=NC(=[OH+])CC(O)CC(=O)O: O | 876.3
[N-]=[N+]=NC(=O)CC([OH2+])CC(=O)O: O | 875.2
[N-]=[N+]=NC(=O)CC(O)CC(O)=[OH+]: O | 866.1

### [N-]=[N+]=NC(=O)CC(O)CC=O

[N-]=[N+]=NC(=[OH+])CC(O)CC=O: O | 872.4
[N-]=[N+]=NC(=O)CC([OH2+])CC=O: O | 867.8

### [N-]=[N+]=NC(=O)CC(O)CCN

[N-]=[N+]=NC(=O)CC(O)CC[NH3+]: N | 971.5